**Computed geometry of O=C(N[C@@]12CSCC[C@@H]1N[C@@H]1CSCC[C@@H]12)c1ccnnc1, C15H20N4OS2 (gas phase, Å, at the energy minimum)**

Rotational constants (GHz): 0.385, 0.152, 0.128

42
O=C(N[C@@]12CSCC[C@@H]1N[C@@H]1CSCC[C@@H]12)c1ccnnc1 C15H20N4OS2
O -1.7145 -0.6097 1.5585
C -0.6901 -1.2535 1.3950
N 0.2982 -0.9273 0.5255
C 0.2397 0.1572 -0.4484
C 1.5784 0.1422 -1.1914
S 1.8520 -1.3600 -2.1538
C 0.4098 -1.1736 -3.2288
C -0.8851 -1.0980 -2.4351
C -0.9522 0.0393 -1.4299
N -1.0612 1.3647 -2.0341
C -0.8008 2.3144 -0.9341
C -0.0575 3.5386 -1.4273
S 0.2000 4.7539 -0.1124
C 0.7535 3.6614 1.2421
C 1.1750 2.2907 0.7353
C -0.0309 1.5414 0.1823
C -0.4432 -2.4988 2.1971
C -1.5136 -3.1292 2.7960
C -1.2437 -4.2823 3.5251
N -0.0225 -4.7910 3.6832
N 1.0166 -4.1705 3.1299
C 0.8134 -3.0685 2.4116
H 0.9486 -1.6621 0.2895
H 2.4012 0.2099 -0.4802
H 1.6498 1.0025 -1.8564
H 0.5608 -0.2924 -3.8556
H 0.4071 -2.0419 -3.8850
H -1.0161 -2.0397 -1.8987
H -1.7282 -0.9938 -3.1207
H -1.8423 -0.1055 -0.8145
H -0.3427 1.4757 -2.7418
H -1.7620 2.6414 -0.5356
H -0.6412 4.0539 -2.1893
H 0.8996 3.2575 -1.8725
H -0.0572 3.5589 1.9631
H 1.5830 4.1699 1.7289
H 1.6080 1.7234 1.5630
H 1.9600 2.4156 -0.0121
H -0.7218 1.3759 1.0077
H -2.5125 -2.7309 2.6931
H -2.0330 -4.8380 4.0114
H 1.7177 -2.6219 2.0193